# Conformers (calculated, gas phase, atoms numbered as in the SMILES, hydrogens last, ±0.4 kJ/mol)

## C=C[C@@H]1CC[C@H](c2cccs2)C1=O

conformer: shape | relative energy (kJ/mol)
1: C1-C2-C3-C4 -10°; C5-C6-C7-C8 -101° | 0.0
2: C1-C2-C3-C4 -3°; C5-C6-C7-C8 134° | 1.0
3: C1-C2-C3-C4 -12°; C5-C6-C7-C8 141° | 1.7
4: C1-C2-C3-C4 -1°; C5-C6-C7-C8 -83° | 2.9
5: C1-C2-C3-C4 -121°; C5-C6-C7-C8 159° | 3.3

## Oc1ccc2ccc(Cc3ccccc3)cc2n1

1: H19-O1-C2-C3 180°; C7-C8-C9-C10 -60°; C8-C9-C10-C11 123° | 0.0
2: H19-O1-C2-C3 -180°; C7-C8-C9-C10 59°; C8-C9-C10-C11 -117° | 0.1
3: H19-O1-C2-C3 180°; C7-C8-C9-C10 -165°; C8-C9-C10-C11 -95° | 1.8
4: H19-O1-C2-C3 -180°; C7-C8-C9-C10 103°; C8-C9-C10-C11 147° | 3.7

## O=S(=O)(c1ccns1)[C@@H]1Cc2ccccc2[C@@H](F)S1

1: O1-S2-C4-C5 4°; O1-S2-C9-C10 -39° | 0.0
2: O1-S2-C4-C5 157°; O1-S2-C9-C10 -60° | 11.5
3: O1-S2-C4-C5 -155°; O1-S2-C9-C10 75° | 12.3
4: O1-S2-C4-C5 35°; O1-S2-C9-C10 -170° | 14.9
5: O1-S2-C4-C5 -147°; O1-S2-C9-C10 -168° | 15.8

## C[Si](C)(C)c1cccnc1-c1ccc(N)cc1

1: C1-Si2-C5-C6 -15°; N9-C10-C11-C12 52°; C13-C14-N15-H32 -157° | 0.0
2: C1-Si2-C5-C6 18°; N9-C10-C11-C12 126°; C13-C14-N15-H32 -156° | 0.0
3: C1-Si2-C5-C6 134°; N9-C10-C11-C12 126°; C13-C14-N15-H32 27° | 0.4

## CC(=O)C[C@H]1C=C[C@H]([SiH3])C=C1

1: C1-C2-C4-C5 166°; C2-C4-C5-C6 168° | 0.0
2: C1-C2-C4-C5 84°; C2-C4-C5-C6 66° | 5.6
3: C1-C2-C4-C5 74°; C2-C4-C5-C6 -77° | 6.1
4: C1-C2-C4-C5 -65°; C2-C4-C5-C6 -47° | 6.2

## C=CCCC(=O)/C=C/C(=O)O

1: C1-C2-C3-C4 117°; C2-C3-C4-C5 178°; C3-C4-C5-O6 -3°; C4-C5-C7-C8 -178°; C7-C8-C9-O10 0° | 0.0
2: C1-C2-C3-C4 114°; C2-C3-C4-C5 70°; C3-C4-C5-O6 7°; C4-C5-C7-C8 1°; C7-C8-C9-O10 0° | 0.8
3: C1-C2-C3-C4 117°; C2-C3-C4-C5 178°; C3-C4-C5-O6 -2°; C4-C5-C7-C8 0°; C7-C8-C9-O10 0° | 0.9
4: C1-C2-C3-C4 -116°; C2-C3-C4-C5 -178°; C3-C4-C5-O6 2°; C4-C5-C7-C8 -1°; C7-C8-C9-O10 179° | 1.1
5: C1-C2-C3-C4 0°; C2-C3-C4-C5 180°; C3-C4-C5-O6 0°; C4-C5-C7-C8 -179°; C7-C8-C9-O10 -180° | 2.3